Geometry (computed, isolated molecules, Å, at the energy minimum)

44
C16H23NO3S
C -0.182 -3.092 -1.735
H -0.550 -3.300 -2.733
H 1.637 1.220 -3.128
C 1.790 1.684 0.803
H -1.246 -1.137 2.718
C 0.575 1.089 1.342
H 1.828 -0.918 1.123
C -0.948 -1.932 0.145
C -2.605 -0.048 -0.280
C -2.697 0.461 2.620
H -2.471 2.196 1.377
O 0.021 -2.318 0.756
N 2.752 -0.646 0.799
C 2.052 0.234 -1.256
H 3.348 0.971 -2.789
H 2.775 -2.549 -0.067
H -2.334 0.960 3.519
H 3.646 1.023 -0.051
H 3.498 2.857 -1.379
C 3.148 -1.545 -0.257
C -3.251 1.472 1.625
H 0.767 -2.563 -1.775
H -2.854 -1.745 1.004
H 2.272 3.416 -2.498
H -4.562 0.118 0.591
H 2.365 2.155 1.597
C -2.045 -1.060 0.722
H -4.087 1.510 -0.367
H -1.796 0.613 -0.604
H -3.491 -0.227 2.926
O -1.185 -2.258 -1.129
C -0.389 0.458 1.702
H -0.070 -4.012 -1.167
H 0.963 0.154 -1.148
C 2.494 2.656 -1.749
H 4.233 -1.555 -0.366
C -1.559 -0.368 2.010
C 2.390 1.245 -2.342
H -4.073 2.027 2.080
C -3.721 0.777 0.353
S 1.299 2.981 -0.421
O 2.596 -1.055 -1.506
C 2.638 0.625 0.096
H -2.968 -0.572 -1.162
SMILES: COC(=O)[C@@H]1CCCC[C@@H]1C#C[C@@H]1SCC[C@H]2OCN[C@H]12

44
C16H23NO3S
C -1.482 -2.307 1.857
H -1.971 -2.854 1.047
H -3.685 -3.588 2.969
C 2.510 1.995 0.689
C 1.787 0.107 -2.417
C 0.074 -1.536 0.126
H 2.786 1.171 1.343
C -0.611 1.038 -2.188
N -1.660 -3.072 3.086
H 1.384 2.883 -2.721
C -3.048 -2.820 3.409
H -0.683 1.313 -4.323
H 2.296 -0.835 -2.618
H -0.011 -0.836 -3.014
H 3.405 2.531 0.384
H -0.411 1.633 -1.299
C 0.295 -0.204 -2.174
H 3.018 1.278 -3.742
O 1.811 1.492 -0.457
C -0.210 0.362 2.532
C 1.964 1.020 -3.641
H -1.007 2.770 -3.400
H -1.576 -0.350 4.015
C 0.131 -0.967 -0.937
C 1.089 2.266 -3.574
H 0.477 -3.085 1.495
C -1.618 0.015 2.988
H -1.062 -2.661 3.795
C 2.541 0.670 -1.230
H 1.812 2.662 1.184
H -1.649 0.707 -2.134
O 3.702 0.431 -1.016
H 0.230 1.128 3.169
H 1.689 0.443 -4.528
H 1.242 2.866 -4.472
H -2.247 0.908 2.995
C -0.022 -2.115 1.462
S 0.879 -1.074 2.660
H -2.660 -0.595 1.191
H -0.187 0.721 1.501
C -2.306 -1.040 2.122
C -0.379 1.879 -3.437
H -3.200 -2.788 4.486
O -3.434 -1.560 2.819
SMILES: COC(=O)[C@@H]1CCCC[C@@H]1C#C[C@H]1SCC[C@@H]2OCN[C@@H]21

44
C16H23NO3S
C 0.956 0.755 1.709
H 0.440 1.188 3.760
H -0.848 -1.805 -3.538
H 0.311 2.885 -0.089
C -0.847 -2.100 -1.420
H 1.112 4.707 1.374
H 2.783 1.388 0.841
C -0.489 0.461 1.371
C 0.589 3.069 2.684
C 1.223 -3.396 -1.568
C -2.335 -0.868 1.934
H 1.687 -4.375 -1.674
H 0.673 3.662 3.596
H -2.565 -1.610 2.689
H 2.073 1.646 3.302
H 1.412 -0.210 1.936
C 1.331 2.860 0.292
H -0.680 -3.988 -2.425
C 1.431 3.683 1.571
H 2.475 3.731 1.897
C 1.033 1.639 2.964
C 1.730 1.398 0.542
H -1.112 0.466 -1.729
H -2.473 -1.280 0.937
C -2.663 -0.794 -1.970
C 0.919 -0.890 -2.777
O -1.168 1.028 0.548
C 1.364 -0.081 -1.648
H -0.601 -4.096 -0.661
H 1.088 -0.351 -3.710
S 1.856 -2.448 -2.980
H 1.598 -2.946 -0.648
H -0.464 3.080 2.390
H -3.322 -1.078 -2.791
O -2.260 -2.027 -1.313
N -1.477 -0.129 -2.469
H 1.982 3.269 -0.481
C -0.555 -1.248 -2.645
H -0.389 -1.614 -0.547
H -2.958 0.014 2.060
O -0.954 -0.530 2.143
H -3.189 -0.156 -1.263
C 1.584 0.591 -0.669
C -0.301 -3.501 -1.525
SMILES: COC(=O)[C@@H]1CCCC[C@@H]1C#C[C@H]1SCC[C@@H]2OCN[C@H]21

44
C16H23NO3S
H 2.364 0.186 3.936
H -1.172 0.610 2.163
H 3.210 -0.940 -0.897
C 0.851 1.040 1.670
H -0.590 -1.585 -3.783
O 2.777 -0.429 1.595
H 3.334 0.527 -1.898
H -0.605 0.367 4.609
C -3.694 -1.070 -2.059
H -3.563 1.033 -2.430
C -2.888 0.218 -2.166
H 0.609 0.086 -1.746
C -1.797 0.125 -3.211
C 0.271 1.030 -3.477
H 0.354 2.372 3.255
H -2.436 0.466 -1.208
C -1.008 -1.861 -1.725
C -0.698 -0.941 -2.911
O -1.098 1.363 -3.261
H 0.491 -0.904 5.121
H -0.860 -1.618 3.146
C -0.595 -0.676 0.629
O 2.238 0.766 -0.223
H 0.506 1.785 0.954
C 1.460 0.758 4.140
H 0.884 1.862 -3.141
C 3.344 0.138 -0.887
H -4.345 -1.033 -1.188
C 2.055 0.368 1.050
N 0.534 -0.172 -2.726
C 0.286 -0.198 4.316
H 1.628 1.324 5.057
H 4.273 0.384 -0.379
S -2.668 -2.577 -1.940
C -0.001 -0.957 3.026
C -0.293 0.019 1.881
H -2.241 -0.084 -4.191
H -0.354 -2.733 -1.789
H 2.059 2.389 2.845
H 0.856 -1.575 2.757
H 0.439 0.842 -4.542
C -0.802 -1.233 -0.423
C 1.201 1.731 2.994
H -4.316 -1.203 -2.944
SMILES: COC(=O)[C@@H]1CCCC[C@@H]1C#C[C@H]1SCC[C@H]2OCN[C@H]21

40
C15H19BO5
C -1.118 -2.946 -3.451
H -0.251 0.847 -2.338
C 0.150 -0.279 0.339
C 0.057 -0.523 2.858
H -1.181 3.541 0.159
H -0.242 -3.357 -2.957
H -1.808 0.864 -3.144
H -1.864 -0.633 0.851
H -0.955 -2.862 -4.519
O 3.810 -1.033 -0.050
C 0.717 -0.630 4.075
O 0.843 -0.485 -0.645
H 4.321 -0.834 -0.835
C 2.829 -0.366 2.943
H -1.976 -3.579 -3.240
H -2.658 2.562 -1.573
C -0.986 2.540 -0.228
H -1.021 -0.604 2.826
B 3.002 -0.020 0.381
H -2.920 -0.005 -1.170
H -2.655 1.648 0.790
C 2.104 -0.549 4.117
H 2.621 -0.631 5.063
H 3.519 1.348 -0.940
O -1.613 -2.471 -0.941
H -1.165 3.128 -2.301
C -1.319 0.986 -2.179
C -1.320 0.070 0.218
H -1.166 1.621 1.723
H 3.909 -0.311 2.990
C -1.827 -0.093 -1.221
O -1.357 -1.611 -2.994
H 0.101 2.422 -0.276
C -1.579 2.381 -1.623
C 2.187 -0.256 1.710
C 0.787 -0.339 1.684
H 0.153 -0.782 4.985
C -1.573 1.501 0.719
C -1.576 -1.514 -1.677
O 3.020 1.253 -0.128
SMILES: COC(=O)[C@@H]1CCCC[C@@H]1C(=O)c1ccccc1B(O)O

40
C15H19BO5
H -0.952 4.482 -0.852
H -0.747 1.266 2.169
O -1.695 -0.544 -0.950
C -0.145 1.141 -0.380
H -1.588 2.503 0.500
C -0.905 -2.503 2.868
C 1.470 -0.243 -1.805
H -0.907 -3.564 3.069
C 0.468 3.455 -2.118
H -0.192 0.813 -2.492
H -0.639 -5.117 0.198
C 2.209 -2.193 -0.735
B -1.017 -3.246 0.459
C 0.570 0.972 -1.724
H -1.826 -2.269 -0.990
H 2.056 -2.674 0.224
C 1.368 2.227 -2.085
H 2.160 2.372 -1.343
C -0.798 -0.244 3.676
H -0.258 3.345 -2.929
H 0.442 3.837 -0.002
O 2.137 -0.525 -2.766
H -0.825 -1.975 4.945
O 1.440 -0.983 -0.684
H -1.826 2.182 -1.208
C -0.806 0.204 2.362
C -0.962 -2.082 1.532
O -1.519 -3.168 -0.792
H 1.854 2.070 -3.046
C -0.277 3.627 -0.800
H 3.259 -1.963 -0.894
H -0.743 0.466 4.489
C -1.064 2.371 -0.448
C -0.846 -1.607 3.929
O -0.523 -4.452 0.881
H 0.601 1.285 0.403
C -0.972 -0.095 -0.073
C -0.912 -0.690 1.294
H 1.059 4.344 -2.339
H 1.850 -2.824 -1.545
SMILES: COC(=O)[C@@H]1CCCC[C@H]1C(=O)c1ccccc1B(O)O